# Computed geometry (gas phase, Å, at the energy minimum)

23
C9H11N3
C -0.3086 1.2595 1.5888
H 0.0553 2.8560 3.5797
C -0.2087 0.5313 0.4069
H -2.1578 -2.7983 -1.3511
H 3.0247 1.4587 2.2112
H -2.1514 0.1572 -0.3977
C 0.8814 1.5879 2.2279
H 1.7052 2.7795 3.6433
H -0.6077 -3.2818 -2.0359
C 2.2006 0.4699 0.5043
C -1.2096 -1.2840 -2.5896
H -2.0480 -3.2271 -3.0592
H -0.5743 -1.2453 -3.4720
H -2.1286 -0.7426 -2.8223
H -1.2625 1.5546 2.0056
C 1.0158 0.1338 -0.1483
C -0.4864 -0.5900 -1.4881
C -1.5277 -2.7371 -2.2379
N 0.8605 2.2636 3.4587
C 2.1193 1.1899 1.6829
N -1.1566 0.0529 -0.4704
H 3.1561 0.1752 0.0954
N 0.8091 -0.5640 -1.3322

Structure: CCc1nc2ccc(N)cc2[nH]1

26
C7H13N3O3
C -0.6072 -1.0994 -1.7171
N -1.1394 2.6963 2.1466
C -0.8154 -1.1339 -0.2053
C 1.1234 -0.5423 -3.5268
H 1.3245 1.8265 1.5866
O -0.4069 1.2341 -0.2334
N 0.1986 0.0900 1.6252
O 1.7401 -1.1340 -1.3051
C -0.3059 0.1776 0.3895
H 2.1809 -0.6465 -3.7473
H 1.4494 0.8707 3.0811
H -1.1710 -0.2772 -2.1571
H -1.8794 3.2542 2.5306
C 0.8476 -0.9461 -2.1065
H 0.5276 -1.1359 -4.2196
H 0.2374 -0.8353 2.0220
N -0.2540 -2.2804 0.4978
H -1.8915 -1.1297 -0.0150
H 0.6828 -2.4555 0.1572
H 0.8248 0.4996 -3.6508
C -0.2726 2.1050 2.9984
C 0.7726 1.2281 2.3127
H -0.9817 -2.0231 -2.1673
O -0.2942 2.2513 4.2063
H -1.0778 2.5124 1.1561
H -0.8127 -3.1064 0.3411

Structure: CC(=O)C[C@@H](N)C(=O)NCC(N)=O

37
C12H16BN5O3
H -2.0126 2.7810 -0.2347
H 1.1457 2.3578 3.2202
H 0.3987 2.7881 0.7363
N 0.9474 0.3437 3.6050
N 2.8049 1.7505 1.1379
H -1.6917 -3.9102 1.2047
C -1.0703 -3.9559 0.3204
H -0.1693 -0.8286 -2.3746
H 1.4864 2.2060 -1.3614
N 0.1883 -2.8424 -1.3713
C 0.7072 1.5413 -0.9916
H 1.5330 0.0174 1.2405
B -1.0681 0.8826 -2.8839
H 0.4955 -0.0488 5.3693
C -0.6508 1.8268 -1.6721
N -0.7882 -5.1398 -0.1883
H 0.2483 -6.0568 -1.7303
H 3.5319 1.3211 1.6956
H 3.0636 1.6169 0.1690
C -1.7052 1.7740 -0.5167
H 1.0389 0.5152 -1.1761
H -1.4132 1.4059 1.6326
C -0.0134 -5.1106 -1.2806
C -0.8309 -1.4780 0.2263
C -0.9327 -0.3088 0.5144
C -0.9634 1.1419 0.6759
O -1.9044 1.3582 -3.8596
O -0.7134 -0.4126 -3.0496
C 1.5208 1.0998 1.4080
C 1.1829 1.3367 2.8448
C 0.4570 1.7187 0.5087
C -0.5751 -2.7858 -0.2723
O 0.6294 0.7775 4.9002
H -2.6040 1.2138 -0.7713
H -0.6319 2.8533 -2.0477
H -2.1177 2.2827 -3.7434
N 0.4763 -4.0324 -1.8842

Structure: N[C@@H](/C=N/O)[C@H]1C[C@@H](B(O)O)C[C@H]1C#Cc1cncnn1